**Molecules in contact, calculated (gas phase, best geometry found, against the relaxed molecules far apart, ±0.004 eV)**

pair: energy gained on contact (eV) | closest contact
- O[C@@H](F)CCCl with O=c1cc[nH]c(=O)[nH]1: 0.400 | H···O 1.80 Å
- CS[C@@H](O)S with COC: 0.382 | H···O 1.80 Å

24
O[C@@H](F)CCCl and O=c1cc[nH]c(=O)[nH]1, energy gained on contact 0.400 eV
O 1.007 2.076 -0.685
C 2.008 1.639 0.134
F 1.513 1.464 1.437
C 2.622 0.317 -0.277
C 3.187 0.395 -1.679
Cl 3.985 -1.142 -2.117
H 0.426 1.325 -0.907
H 2.745 2.438 0.206
H 3.407 0.057 0.431
H 1.853 -0.454 -0.229
H 2.408 0.567 -2.414
H 3.940 1.173 -1.769
O -0.659 -0.083 -1.167
C -1.455 -0.383 -0.288
C -1.519 0.207 1.033
C -2.450 -0.234 1.898
N -3.342 -1.221 1.566
C -3.365 -1.844 0.336
O -4.152 -2.712 0.045
N -2.395 -1.372 -0.529
H -0.807 0.971 1.298
H -2.546 0.161 2.897
H -4.032 -1.542 2.222
H -2.379 -1.803 -1.442

20
CS[C@@H](O)S and COC, energy gained on contact 0.382 eV
C 0.545 2.652 1.475
S 0.004 1.050 2.101
C -1.520 0.869 1.126
O -1.319 1.009 -0.238
S -2.292 -0.702 1.624
H 1.523 2.844 1.910
H -0.141 3.439 1.780
H 0.624 2.627 0.391
H -2.225 1.642 1.428
H -0.758 0.267 -0.527
H -1.210 -1.445 1.356
C 1.634 -1.083 -0.786
O 0.226 -1.202 -0.862
C -0.182 -2.042 -1.923
H 1.852 -0.442 0.063
H 2.092 -2.063 -0.634
H 2.036 -0.641 -1.702
H -1.267 -2.077 -1.907
H 0.218 -3.050 -1.789
H 0.158 -1.649 -2.885